# Geometry, calculated (gas phase, Å, at the energy minimum)

34
C16H16O2
H -0.105 -1.063 3.524
C -0.428 -0.837 -3.599
C 0.580 -0.787 2.721
C -0.158 -0.955 1.406
H 1.627 -0.357 -4.005
H 1.413 -1.490 2.743
H 2.280 -0.319 -1.613
H -0.702 1.270 3.940
C -2.799 -1.383 -2.925
C 1.264 -0.535 -1.909
H 2.306 4.269 3.403
C -3.218 -1.441 -4.372
H -1.762 -1.267 -0.523
C 1.961 3.253 3.269
H -4.276 -1.675 -4.420
H 2.958 0.286 1.966
H 0.074 3.592 4.235
C 2.330 1.011 2.466
C 2.771 2.318 2.633
H -0.708 -0.852 -4.642
H -0.966 -0.223 1.324
H 3.747 2.606 2.269
C 0.272 1.563 3.568
H -3.031 -0.486 -4.862
O 0.783 -0.752 0.362
H -2.647 -2.201 -4.905
C 1.076 0.618 2.932
C -1.369 -1.087 -2.607
C 0.317 -0.792 -0.911
C 0.890 -0.559 -3.240
C 0.708 2.873 3.736
C -0.998 -1.066 -1.257
H -0.584 -1.959 1.330
O -3.605 -1.572 -2.035
SMILES: CC(=O)c1cccc(OCCc2ccccc2)c1

25
C8H12N2O2S
O 0.495 -3.002 -0.158
H 1.870 2.427 -1.171
C -1.127 1.969 1.028
H -0.428 -3.132 1.633
H 0.704 1.482 3.802
H 1.597 -0.683 -1.227
O -1.500 -0.336 -1.592
H 1.146 -2.943 -2.040
H -1.713 2.273 3.143
H -0.594 -2.568 -1.858
S 1.264 1.164 1.453
H 1.632 1.526 -2.512
N 0.671 -1.017 -1.442
C 0.295 1.559 2.809
C 0.402 -2.432 -1.435
H -0.566 1.988 -1.630
C -0.008 1.558 0.359
C 0.146 1.337 -1.117
N 1.539 1.531 -1.504
H -1.520 -2.758 0.274
C -0.321 -0.092 -1.423
H -0.454 -1.501 0.934
H -2.041 2.243 0.524
C -0.953 1.972 2.439
C -0.538 -2.567 0.712
SMILES: COCNC(=O)[C@H](N)c1cccs1